Computed geometry and vibrations (gas phase, Å, at the energy minimum):

CC(C)(C)[C@H]1CC[C@@H](C(=O)O)[C@H](C(N)=O)C1, C12H21NO3

37
C12H21NO3
C 0.159 -0.076 -0.592
H -3.304 -0.610 -0.003
H -0.479 1.358 0.889
H 1.470 0.824 -3.674
H -0.167 -1.813 2.913
C -0.923 1.027 -2.579
H -1.856 -0.061 2.232
O -0.027 1.153 3.400
H -0.746 1.583 -3.501
C 1.410 0.239 -2.755
O 1.764 -0.147 3.695
C -1.191 -0.550 1.515
H -0.235 -1.012 -1.010
H 1.125 -0.780 -3.022
H 2.408 0.211 -2.319
N -2.976 -1.540 0.169
C 1.154 -1.457 1.270
H 1.052 2.863 -2.264
H -1.342 0.055 -2.846
C -1.943 -1.783 1.022
H 0.163 2.761 -0.748
C -0.869 0.460 0.406
H -1.784 0.763 -0.102
C 0.563 0.132 3.146
C 0.886 2.245 -1.380
C 0.076 -0.980 2.249
H 2.065 -1.693 1.816
H 0.793 -2.382 0.818
H 1.830 2.183 -0.839
H 1.855 0.478 0.626
C 0.387 0.864 -1.803
H 1.969 0.597 4.275
C 1.434 -0.429 0.179
H -3.577 -2.312 -0.053
H -1.672 1.577 -2.009
H 2.192 -0.832 -0.492
O -1.662 -2.915 1.370

Vibrational wavenumbers, cm⁻¹: 23, 28, 43, 54, 95, 142, 145, 198, 226, 240, 254, 266, 270, 275, 319, 335, 357, 360, 372, 399, 442, 449, 461, 502, 533, 551, 575, 584, 636, 653, 719, 755, 786, 818, 838, 865, 928, 931, 942, 948, 952, 957, 973, 1021, 1040, 1056, 1072, 1090, 1102, 1118, 1152, 1172, 1191, 1204, 1226, 1260, 1264, 1281, 1284, 1309, 1320, 1339, 1345, 1357, 1376, 1386, 1398, 1401, 1405, 1410, 1426, 1431, 1486, 1492, 1494, 1498, 1505, 1510, 1515, 1518, 1528, 1626, 1753, 1799, 2979, 3018, 3025, 3027, 3033, 3043, 3059, 3060, 3067, 3094, 3096, 3096, 3100, 3105, 3112, 3114, 3116, 3118, 3609, 3747, 3771
Zero-point energy: 853.8 kJ/mol
Entropy at 298.15 K (vibrations below 60 cm^-1 counted as 60): 544.1 J/(mol K)
Rotational constants (GHz): 0.645, 0.424, 0.324

CC(C)(C)[C@H]1CC[C@@H](C(F)(F)F)[C@H](Cl)C1, C11H18ClF3

33
C11H18ClF3
H 1.696 -1.502 2.315
C 1.501 1.381 -1.031
H 0.757 -0.905 -2.519
C -0.034 -0.193 -2.283
H -1.046 -1.617 -1.064
H 1.121 0.073 2.870
H -1.835 -0.523 2.974
C 0.304 -0.499 0.207
C 0.862 0.924 0.273
F -1.118 2.193 -3.504
C -0.737 -2.438 1.425
F -1.280 2.374 -1.367
C 0.814 -0.945 2.633
H 0.071 -3.071 1.053
H 0.443 -1.396 3.554
H -1.176 0.904 2.184
H 1.609 1.019 1.058
H -2.282 -0.162 1.311
H 1.825 2.415 -0.953
H 1.144 -1.167 -0.019
H -1.552 0.034 -0.764
H -1.043 -2.822 2.399
C -0.403 2.316 -2.380
C -0.276 -0.985 1.559
Cl 3.024 0.457 -1.313
H 0.057 1.626 0.500
C -0.682 -0.595 -0.960
H -0.758 -0.242 -3.096
F 0.203 3.511 -2.431
C -1.459 -0.137 2.025
H 1.229 1.316 -3.149
C 0.609 1.194 -2.260
H -1.587 -2.538 0.752

Vibrational wavenumbers, cm⁻¹: 13, 46, 51, 118, 152, 167, 194, 232, 251, 254, 268, 274, 285, 303, 337, 348, 381, 396, 414, 445, 469, 508, 520, 553, 580, 636, 702, 749, 774, 822, 838, 903, 916, 936, 945, 950, 956, 958, 1009, 1040, 1050, 1061, 1097, 1113, 1148, 1162, 1182, 1206, 1215, 1231, 1263, 1274, 1285, 1297, 1306, 1334, 1346, 1358, 1369, 1396, 1398, 1403, 1405, 1409, 1426, 1432, 1484, 1489, 1492, 1496, 1498, 1507, 1515, 1518, 1528, 3006, 3027, 3029, 3034, 3055, 3058, 3061, 3077, 3098, 3100, 3101, 3104, 3106, 3111, 3116, 3117, 3120, 3122
Zero-point energy: 734.7 kJ/mol
Entropy at 298.15 K (vibrations below 60 cm^-1 counted as 60): 514.2 J/(mol K)
Rotational constants (GHz): 0.750, 0.368, 0.304

CC(C)(C)[C@H]1CC[C@H](C(N)=O)[C@@H](C(C)(C)C)C1, C15H29NO

46
C15H29NO
C 0.254 0.192 -2.238
C -2.268 0.117 0.814
H 0.242 -1.113 0.770
C -2.567 -1.382 0.866
C 0.283 -0.027 0.637
H -4.327 0.719 1.001
C 1.493 -0.300 -1.510
H -1.721 1.656 2.256
C -1.046 -0.123 -1.483
H -3.857 0.437 -0.664
H -2.987 0.556 2.801
C -2.150 0.466 -2.341
O -2.295 1.664 -2.486
C 1.563 0.325 -0.121
H 0.309 1.275 -2.369
H 2.116 0.552 2.647
H 0.201 -0.246 -3.238
H -3.401 -1.565 1.546
H -3.325 1.904 0.151
H 2.826 1.883 1.729
H -1.715 -1.959 1.227
H 4.196 -0.295 -1.037
C 2.942 -1.494 1.033
H 0.327 0.411 1.630
C 4.081 0.357 -0.172
H 4.986 0.266 0.430
C 2.910 0.818 1.951
H 1.462 -1.391 -1.425
H -3.586 -0.092 -3.673
H -0.968 1.531 -0.145
H -1.158 -1.211 -1.432
H 3.860 0.654 2.461
N -2.945 -0.438 -2.981
H 1.574 1.415 -0.262
C 2.855 -0.012 0.666
H -2.857 -1.769 -0.112
H 4.016 1.387 -0.527
C -2.049 0.615 2.248
C -1.010 0.440 -0.050
H -1.314 0.020 2.788
H 3.890 -1.695 1.535
C -3.512 0.839 0.285
H 2.895 -2.131 0.149
H 2.372 -0.048 -2.102
H -2.734 -1.417 -2.964
H 2.141 -1.789 1.711

Vibrational wavenumbers, cm⁻¹: 24, 33, 49, 86, 100, 128, 150, 183, 218, 230, 233, 234, 246, 265, 267, 272, 279, 294, 308, 316, 333, 355, 358, 385, 398, 407, 442, 457, 477, 497, 504, 547, 551, 583, 649, 756, 767, 776, 814, 867, 883, 906, 943, 947, 949, 949, 956, 957, 959, 976, 1002, 1020, 1041, 1044, 1052, 1057, 1075, 1088, 1116, 1129, 1144, 1163, 1194, 1225, 1250, 1255, 1261, 1267, 1282, 1287, 1300, 1315, 1333, 1348, 1356, 1368, 1379, 1387, 1400, 1401, 1402, 1405, 1410, 1426, 1429, 1434, 1482, 1486, 1489, 1491, 1492, 1495, 1497, 1500, 1505, 1513, 1515, 1517, 1518, 1528, 1533, 1625, 1763, 2978, 3009, 3019, 3023, 3024, 3025, 3026, 3027, 3028, 3031, 3035, 3037, 3078, 3090, 3095, 3096, 3098, 3098, 3102, 3106, 3108, 3108, 3112, 3113, 3115, 3136, 3140, 3600, 3742
Zero-point energy: 1109.3 kJ/mol
Entropy at 298.15 K (vibrations below 60 cm^-1 counted as 60): 584.3 J/(mol K)
Rotational constants (GHz): 0.706, 0.305, 0.248